# Reaction enthalpies from bond strengths, computed (gas phase, 298.15 K, bond dissociation enthalpies in kJ/mol, ±3 kJ/mol)

CN(C)CCc1cccc(C(F)(F)F)c1 + OO -> CN(C)CO + OCc1cccc(C(F)(F)F)c1; broken C-C in CN(C)CCc1cccc(C(F)(F)F)c1 289.9, O-O in OO 209.5; formed C-O in CN(C)CO 377.3, C-O in OCc1cccc(C(F)(F)F)c1 339.8; ΔH 499.4 - 717.1 = -217.7 kJ/mol

CN(C)CCc1cccc(C(N)=O)c1 + O -> NC(=O)O + CN(C)CCc1ccccc1; broken C-C in CN(C)CCc1cccc(C(N)=O)c1 421.9, O-H in O 496.4; formed C-O in NC(=O)O 457.1, C-H in CN(C)CCc1ccccc1 470.5; ΔH 918.3 - 927.6 = -9.3 kJ/mol